Electron affinities of radicals, calculated (isolated molecules, 298.15 K, ±2 kJ/mol):

| radical | anion | electron affinity (kJ/mol) |
| --- | --- | --- |
| C[Si](C)(C)C1CCC1[S] | C[Si](C)(C)C1CCC1[S-] | 218 |